Electron affinities of radicals, calculated (gas phase, 298.15 K, from a machine-learned potential, ±0.02 eV):

radical: anion, electron affinity (eV)
C[N]c1cc(Cl)c(Cl)c(C#CN)c1OCCNN: C[N-]c1cc(Cl)c(Cl)c(C#CN)c1OCCNN, 2.438
O=C(O)[CH]C1=CC1Oc1ccccc1: O=C(O)[CH-]C1=CC1Oc1ccccc1, 2.557
O=C[CH]C[N+](=O)[O-]: O=C[CH-]C[N+](=O)[O-], 2.605
COC1C[C](C(N)=O)C(=O)O1: COC1C[C-](C(N)=O)C(=O)O1, 2.758
COC1CC(C([NH])=O)C(=O)O1: COC1CC(C([NH-])=O)C(=O)O1, 3.310
[O]C(=O)CC1=CC1Oc1ccccc1: O=C([O-])CC1=CC1Oc1ccccc1, 3.995